**Conformers (computed, isolated molecules, atoms numbered as in the SMILES, hydrogens last, machine-learned potential, ±0.1 kcal/mol)**

CC(=O)n1cc(/N=C/N2C[C@H]3[C@H]4CCS[C@@H]4N[C@@H]3S2)c(P(C)C)n1:

conformer	shape	ΔE (kcal/mol)
1	C1-C2-N4-C5 180°; C5-C6-N7-C8 41°; N7-C8-N9-C10 17°; C6-C20-P21-C22 -67°	0.00
2	C1-C2-N4-C5 -180°; C5-C6-N7-C8 133°; N7-C8-N9-C10 16°; C6-C20-P21-C22 -169°	0.42
3	C1-C2-N4-C5 180°; C5-C6-N7-C8 135°; N7-C8-N9-C10 15°; C6-C20-P21-C22 -168°	1.49
4	C1-C2-N4-C5 -178°; C5-C6-N7-C8 -33°; N7-C8-N9-C10 163°; C6-C20-P21-C22 -65°	1.80

CC(=O)n1cc(/N=C/N2C[C@H]3[C@@H]4CCS[C@H]4N[C@H]3S2)c(P(C)C)n1:

conformer	shape	ΔE (kcal/mol)
1	C1-C2-N4-C5 179°; C5-C6-N7-C8 46°; N7-C8-N9-C10 26°; C6-C20-P21-C22 -170°	0.00
2	C1-C2-N4-C5 -179°; C5-C6-N7-C8 143°; N7-C8-N9-C10 22°; C6-C20-P21-C22 -167°	0.89
3	C1-C2-N4-C5 -180°; C5-C6-N7-C8 129°; N7-C8-N9-C10 20°; C6-C20-P21-C22 -167°	0.94
4	C1-C2-N4-C5 179°; C5-C6-N7-C8 40°; N7-C8-N9-C10 -156°; C6-C20-P21-C22 63°	3.13
5	C1-C2-N4-C5 -179°; C5-C6-N7-C8 -41°; N7-C8-N9-C10 149°; C6-C20-P21-C22 65°	4.29

CC(=O)n1cc(/N=C/N2C[C@H]3[C@@H]4CCS[C@@H]4N[C@@H]3S2)c(P(C)C)n1:

conformer	shape	ΔE (kcal/mol)
1	C1-C2-N4-C5 179°; C5-C6-N7-C8 38°; N7-C8-N9-C10 16°; C6-C20-P21-C22 -68°	0.00
2	C1-C2-N4-C5 -179°; C5-C6-N7-C8 -40°; N7-C8-N9-C10 163°; C6-C20-P21-C22 168°	1.38
3	C1-C2-N4-C5 179°; C5-C6-N7-C8 131°; N7-C8-N9-C10 -180°; C6-C20-P21-C22 -68°	1.69
4	C1-C2-N4-C5 180°; C5-C6-N7-C8 -40°; N7-C8-N9-C10 16°; C6-C20-P21-C22 171°	1.76
5	C1-C2-N4-C5 179°; C5-C6-N7-C8 -132°; N7-C8-N9-C10 18°; C6-C20-P21-C22 170°	3.47